A molecule relaxed and distorted, calculated positions (Å). Atoms in the order of the SMILES, hydrogens last

OOC/C=C\Cc1ccccc1:

4.637 eV higher:
Positions:
O1 -0.330 -0.434 -2.797
O2 0.728 -0.897 -3.355
C3 1.911 -0.203 -2.581
C4 2.138 -0.899 -1.261
C5 1.594 -0.420 -0.119
C6 0.983 0.848 0.272
C7 -0.300 0.451 0.948
C8 -0.236 0.325 2.228
C9 -1.504 -0.122 2.893
C10 -2.720 -0.050 2.150
C11 -2.561 0.290 0.731
C12 -1.492 0.654 0.301
H13 -0.563 -1.175 -2.139
H14 2.804 -0.460 -3.288
H15 1.645 0.865 -2.373
H16 2.632 -1.926 -1.415
H17 1.907 -1.232 0.727
H18 1.782 1.541 0.868
H19 0.984 1.503 -0.699
H20 0.624 0.160 2.732
H21 -1.455 -0.327 4.066
H22 -3.673 -0.341 2.802
H23 -3.493 0.265 0.182
H24 -1.453 0.870 -0.790

Relaxed:
Positions:
O1 -0.374 -0.473 -2.711
O2 0.862 -0.799 -3.386
C3 1.909 -0.194 -2.627
C4 2.112 -0.896 -1.322
C5 1.736 -0.454 -0.118
C6 1.045 0.841 0.207
C7 -0.267 0.579 0.909
C8 -0.290 0.260 2.267
C9 -1.490 -0.028 2.908
C10 -2.685 -0.001 2.197
C11 -2.671 0.322 0.845
C12 -1.469 0.609 0.205
H13 -0.416 -1.169 -2.040
H14 2.780 -0.313 -3.271
H15 1.698 0.867 -2.511
H16 2.573 -1.875 -1.387
H17 1.926 -1.095 0.737
H18 1.690 1.430 0.864
H19 0.866 1.426 -0.692
H20 0.636 0.244 2.828
H21 -1.491 -0.269 3.963
H22 -3.617 -0.222 2.694
H23 -3.596 0.351 0.286
H24 -1.462 0.861 -0.847